**Deprotonation enthalpies (calculated, gas phase, 298.15 K, ±1.8 kJ/mol)**

**Sc1csc(Cl)n1**

ion formed	atom	deprotonation enthalpy (kJ/mol)
[S-]c1csc(Cl)n1	S	1395

**Sc1cscn1**

ion formed	atom	deprotonation enthalpy (kJ/mol)
[S-]c1cscn1	S	1417

**Sc1nc(-c2ccccc2)cs1**

ion formed	atom	deprotonation enthalpy (kJ/mol)
[S-]c1nc(-c2ccccc2)cs1	S	1367

**Sc1nc(Br)cs1**

ion formed	atom	deprotonation enthalpy (kJ/mol)
[S-]c1nc(Br)cs1	S	1352